Electron affinities of radicals, calculated (isolated molecules, 298.15 K, machine-learned potential, ±0.5 kcal/mol):

{"radical": "[CH2]C(=O)NCC=NCS", "anion": "[CH2-]C(=O)NCC=NCS", "electron_affinity_kcal_per_mol": 40.4}
{"radical": "CC(=O)[N]CC=NCS", "anion": "CC(=O)[N-]CC=NCS", "electron_affinity_kcal_per_mol": 70.8}
{"radical": "CC(=O)NCC=NC[S]", "anion": "CC(=O)NCC=NC[S-]", "electron_affinity_kcal_per_mol": 61.3}
{"radical": "[CH2]C(=O)NCN=CCF", "anion": "[CH2-]C(=O)NCN=CCF", "electron_affinity_kcal_per_mol": 44.6}
{"radical": "CC(=O)[N]CN=CCF", "anion": "CC(=O)[N-]CN=CCF", "electron_affinity_kcal_per_mol": 69.1}
{"radical": "[CH2]C(=O)OCC=NCN", "anion": "[CH2-]C(=O)OCC=NCN", "electron_affinity_kcal_per_mol": 47.4}
{"radical": "CC(=O)OCC=NC[NH]", "anion": "CC(=O)OCC=NC[NH-]", "electron_affinity_kcal_per_mol": 27.1}
{"radical": "[CH2]C(=O)OCN=CCO", "anion": "[CH2-]C(=O)OCN=CCO", "electron_affinity_kcal_per_mol": 48.3}
{"radical": "CC(=O)OCN=CC[O]", "anion": "CC(=O)OCN=CC[O-]", "electron_affinity_kcal_per_mol": 56.6}
{"radical": "[CH2]C(=O)OCN=CCS", "anion": "[CH2-]C(=O)OCN=CCS", "electron_affinity_kcal_per_mol": 48.5}
{"radical": "CC(=O)OCN=CC[S]", "anion": "CC(=O)OCN=CC[S-]", "electron_affinity_kcal_per_mol": 56.2}
{"radical": "CC(C)(C)CC=NC[NH]", "anion": "CC(C)(C)CC=NC[NH-]", "electron_affinity_kcal_per_mol": 24.6}
{"radical": "CC(C)(C)CC=NC[O]", "anion": "CC(C)(C)CC=NC[O-]", "electron_affinity_kcal_per_mol": 53.1}